## Calculated reaction thermochemistry (gas phase, 298.15 K, ±2 kJ/mol)

| reaction | type | heat of reaction (kJ/mol) | Gibbs energy of reaction (kJ/mol) |
| --- | --- | --- | --- |
| BrC=CC=Cc1cccs1 + [H][H] (hydrogen) -> BrCCC=Cc1cccs1 | hydrogenation of the C=C bond | -106 | -73 |
| BrC=CC=Cc1cccs1 + ClCl (chlorine) -> Clc1csc(C=CC=CBr)c1 + Cl (hydrogen chloride) | chlorination of the aromatic ring | -115 | -112 |
| BrC=CC=Cc1cccs1 + Br (hydrogen bromide) -> BrCC(Br)C=Cc1cccs1 | addition of hydrogen bromide to the C=C bond | -53 | -8 |
| BrC=CC=Cc1cccs1 + C (methane) -> C=CBr + CC=Cc1cccs1 | exchange of groups with methane | 41 | 30 |
| C#CC=CC=CC#C + Br (hydrogen bromide) -> C#CC=CC(Br)CC#C | addition of hydrogen bromide to the C=C bond | -37 | 5 |
| C#CC=CC=CC#C + [H][H] (hydrogen) -> C#CC=CC=CC=C | hydrogenation of the C#C bond to C=C | -179 | -143 |
| C#CC=CC=CC#C + [H][H] (hydrogen) -> C#CC=CCCC#C | hydrogenation of the C=C bond | -92 | -58 |
| C#CC=CC=CC#C + O (water) -> C#CC=CC(O)CC#C | addition of water to the C=C bond | -14 | 30 |
| C#CC=CC=CC=C + C=CC=C (1,3-butadiene) -> C#CC=CC1CC=CCC1C=C | Diels-Alder reaction with 1,3-butadiene | -127 | -66 |
| C#CC=CC=CC=C + BrBr (bromine) -> C#CC(Br)C(Br)C=CC=C | addition of bromine to the C=C bond | -73 | -26 |
| C#CC=CC=CC=C + Cl (hydrogen chloride) -> C#CC(Cl)CC=CC=C | addition of hydrogen chloride to the C=C bond | -16 | 28 |
| C#CC=CC=CC=C + C (methane) -> C#CC=CC + C=CC=C (1,3-butadiene) | exchange of groups with methane | 41 | 34 |
| C#CC=CC=CC=O + O (water) -> C#CC(O)CC=CC=O | addition of water to the C=C bond | -3 | 42 |
| C#CC=CC=CC=O + C (methane) -> C#CC=C (vinylacetylene) + CC=CC=O | exchange of groups with methane | 38 | 29 |
| C#CC=CC=CC=O + Br (hydrogen bromide) -> C#CC=CC(Br)CC=O | addition of hydrogen bromide to the C=C bond | -34 | 10 |
| C#CC=CC=CC=O + O (water) -> C#CC=CCC(O)C=O | addition of water to the C=C bond | -19 | 30 |
| C#CC=CC=CCC + [H][H] (hydrogen) -> C=CC=CC=CCC | hydrogenation of the C#C bond to C=C | -177 | -140 |
| C#CC=CC=CCC + Cl (hydrogen chloride) -> C#CC=CC(Cl)CCC | addition of hydrogen chloride to the C=C bond | -41 | 4 |
| C#CC=CC=CCC + Cl (hydrogen chloride) -> C#CC(Cl)CC=CCC | addition of hydrogen chloride to the C=C bond | -19 | 24 |
| C#CC=CC=CCC + C=CC=C (1,3-butadiene) -> C#CC=CC1CC=CCC1CC | Diels-Alder reaction with 1,3-butadiene | -145 | -82 |
| C#CCC=CC=C + C=CC=C (1,3-butadiene) -> C#CCC=CC1CC=CCC1 | Diels-Alder reaction with 1,3-butadiene | -150 | -89 |
| C#CCC=CC=C + [H][H] (hydrogen) -> C#CCCCC=C | hydrogenation of the C=C bond | -105 | -69 |
| C#CCC=CC=C + [H][H] (hydrogen) -> C=CC=CCC=C | hydrogenation of the C#C bond to C=C | -169 | -132 |
| C#CCC=CC=C + O (water) -> C#CCC=CC(C)O | addition of water to the C=C bond | -34 | 12 |